Calculated geometry (isolated molecules, Å, at the energy minimum)

27
C9H15ClO2
C 1.3521 2.0523 2.2802
H 1.1063 -1.1810 -1.4222
H -2.7127 -0.2951 0.1479
C -2.9688 -0.7772 -2.0616
C 2.1235 0.1421 0.7818
C 0.3495 -0.5418 -0.9542
Cl 1.6997 3.2812 1.0276
H -1.4943 -2.1537 -3.1116
H -3.5727 -0.1109 -2.6723
H -3.5637 -1.6469 -1.7883
C -2.2517 -0.1837 -0.8294
H 2.7908 -0.7240 0.7715
O -0.0419 -0.6486 1.3950
H -1.1514 -2.0408 -0.6430
H 1.5213 2.5173 3.2452
C 0.7295 -0.3715 0.4938
C -1.0428 -1.0864 -1.1595
H 0.3050 1.7803 2.1834
H -1.1590 -0.4149 -3.2336
H 3.2884 1.1596 2.2541
H 2.4446 0.8029 -0.0227
H 1.1339 -0.4525 3.0050
C -1.5837 -1.1966 -2.6023
H 0.4558 0.4371 -1.4346
C 2.2550 0.8341 2.1344
O 1.9877 -0.0478 3.2056
H -2.0004 0.8665 -0.9901

Structure: O=C(CC1CCC1)C[C@H](O)CCl

29
C10H12N4OS2
H 3.8461 0.9309 2.1044
C 3.0127 1.5839 2.3536
H -0.0236 -0.7584 2.0730
H 0.7426 -2.6829 -3.6186
H 1.2226 0.5509 0.4603
H 2.2016 3.3101 1.2927
N -2.0578 -0.1078 -1.3638
N -2.8245 -1.9628 -2.5105
H -0.4396 -0.0933 3.6629
N -1.2510 0.0419 -0.4319
S -1.9206 0.7427 2.0532
H -3.4404 -3.6301 -3.5432
O 1.9935 0.7678 2.9473
N -0.4891 -1.4541 -2.5226
C -1.3060 -3.3544 -3.7081
H 0.4295 2.1380 2.9260
S -0.2148 2.4246 0.1296
H 3.3511 2.3277 3.0763
C -1.7537 -1.2560 -2.1675
C 0.7500 1.2116 2.4319
H -1.1237 -4.2115 -4.3375
H -2.4645 1.7227 -0.0106
C 2.3911 2.2522 1.1096
C -0.2796 -2.5121 -3.3076
C -1.5587 1.2391 0.3601
C -2.5822 -3.0302 -3.2716
H 3.0176 2.1621 0.2260
C -0.3017 0.1471 2.6099
C 1.0732 1.5002 0.9766

Structure: c1cnc(/N=N/[C@H]2SC[C@H]3OCC[C@@H]3S2)nc1

29
C10H12N4OS2
C -1.1361 0.5806 -1.4843
H -2.1336 0.8266 -4.6606
H -2.6342 -0.7046 -2.4393
C -1.4893 0.5490 -3.8313
H -0.5938 2.2096 1.7901
H -0.8938 -0.3258 -4.1159
N 0.4156 -1.5592 3.8954
H 0.8284 0.8014 -2.3637
C 1.9278 -3.3713 3.5673
H 0.4526 -3.2001 5.1337
C 0.9625 -1.0340 2.8050
H 2.3219 -4.3265 3.8778
C -0.0795 1.4064 -2.2650
H -0.6095 3.3770 -1.6015
N 1.9534 -1.5194 2.0661
N 0.1940 0.3351 1.2305
H -3.0442 1.0178 -2.4265
H 3.2512 -3.1034 1.8839
N 0.4211 0.2460 2.4486
H 1.0410 3.2371 -2.2280
S -1.8466 1.4417 -0.0615
C -0.3401 1.6607 0.8834
H -0.6895 -0.3386 -1.1154
C -2.2288 0.3006 -2.5250
C 0.2694 2.7382 -1.6433
S 0.9848 2.5493 0.0023
C 2.4359 -2.6964 2.4674
C 0.8994 -2.7475 4.2583
O -0.6400 1.6498 -3.5484

Structure: c1cnc(/N=N/[C@H]2SC[C@@H]3OCC[C@@H]3S2)nc1

19
C5H10O4
O 0.5557 -1.7305 3.0513
H 2.5269 0.5338 0.6210
C 1.0320 -0.7806 2.2304
H -1.9498 1.4980 -2.7147
O -1.4405 0.5381 -0.9522
H 0.2501 1.3992 -1.7799
H -1.9989 -0.2778 -2.7723
H 0.2125 -0.3740 -1.8009
H 0.5658 -1.6441 0.3665
O 2.0561 0.5027 -0.2183
H 0.4097 1.3858 0.6716
C -0.0572 0.5135 -1.2147
C 0.6802 0.4891 0.1051
H -0.7672 -0.7680 1.1033
H -3.2402 0.6167 -1.8666
H 1.0956 -1.6959 3.8512
O 1.9540 -0.0648 2.5436
C -2.1906 0.5968 -2.1435
C 0.3058 -0.7381 0.9192

Structure: COC[C@H](O)CC(=O)O